**Calculated conformers of CC(C)(CCN)C(N)=O (gas phase, atoms numbered as in the SMILES, hydrogens last, machine-learned potential, ±0.004 eV)**

| conformer | shape | ΔE (eV) |
| --- | --- | --- |
| 1 | C1-C2-C4-C5 -80°; C2-C4-C5-N6 58°; C4-C5-N6-H20 57°; C1-C2-C7-N8 43°; C2-C7-N8-H22 21°; hydrogen bond N8-H···N6 2.14 Å | 0.000 |
| 2 | C1-C2-C4-C5 147°; C2-C4-C5-N6 70°; C4-C5-N6-H20 71°; C1-C2-C7-N8 -177°; C2-C7-N8-H22 -175°; hydrogen bond N8-H···N6 1.97 Å | 0.023 |
| 3 | C1-C2-C4-C5 64°; C2-C4-C5-N6 174°; C4-C5-N6-H20 -178°; C1-C2-C7-N8 180°; C2-C7-N8-H22 174° | 0.064 |
| 4 | C1-C2-C4-C5 52°; C2-C4-C5-N6 62°; C4-C5-N6-H20 -66°; C1-C2-C7-N8 175°; C2-C7-N8-H22 -13° | 0.069 |
| 5 | C1-C2-C4-C5 63°; C2-C4-C5-N6 178°; C4-C5-N6-H20 58°; C1-C2-C7-N8 -179°; C2-C7-N8-H22 -172° | 0.083 |